Enthalpies of isomers, calculated (isolated molecules, 298.15 K)

C7H13F2N (±0.009 eV):

| isomer | ΔH relative to the lowest isomer listed (eV) |
| --- | --- |
| N[C@H]1CCCC[C@@H]1C(F)F | 0.000 |
| N[C@H]1CCCC[C@H]1C(F)F | 0.046 |

C14H12F2N2O2 (±0.04 eV):

| isomer | ΔH relative to the lowest isomer listed (eV) |
| --- | --- |
| O=C(Nc1c(CO)cccc1C(F)F)c1cccnc1 | 0.000 |
| CC(=O)Nc1ncccc1Oc1ccccc1C(F)F | 0.100 |

C10H12N2O3 (±0.011 eV):

| isomer | ΔH relative to the lowest isomer listed (eV) |
| --- | --- |
| Nc1ccc(CC(=O)O/N=C/CO)cc1 | 0.000 |
| Nc1ccc(CC(=O)O/N=C\CO)cc1 | 0.026 |

C5H9BO4 (±0.009 eV):

| isomer | ΔH relative to the lowest isomer listed (eV) |
| --- | --- |
| COC(=O)/C=C\CB(O)O | 0.000 |
| COC(=O)/C=C/CB(O)O | 0.116 |

C8H16N2O (±0.009 eV):

| isomer | ΔH relative to the lowest isomer listed (eV) |
| --- | --- |
| NC[C@H]1CCCC[C@@H]1C(N)=O | 0.000 |
| NC[C@H]1CCCC[C@H]1C(N)=O | 0.032 |

C10H9FS (±0.02 eV):

| isomer | ΔH relative to the lowest isomer listed (eV) |
| --- | --- |
| Fc1ccc(/C=C/C=C\S)cc1 | 0.000 |
| C=CCC(=S)c1ccc(F)cc1 | 0.191 |
| CSC=C=Cc1ccc(F)cc1 | 0.684 |
| Fc1ccc(C=C=CCS)cc1 | 0.695 |
| Fc1ccc(CC=C=CS)cc1 | 0.852 |
| C#CCSCc1ccc(F)cc1 | 0.963 |

C12H13FO2 (±0.03 eV):

| isomer | ΔH relative to the lowest isomer listed (eV) |
| --- | --- |
| CCC(=O)CCC(=O)c1ccc(F)cc1 | 0.000 |
| Cc1ccc(C(=O)CCC(=O)CF)cc1 | 0.151 |
| CC(=O)[C@H](CC=O)Cc1ccc(F)cc1 | 0.281 |
| O=C(CF)CCC(=O)Cc1ccccc1 | 0.304 |
| CC(=O)CC[C@H](C=O)c1ccc(F)cc1 | 0.347 |
| O=C(O)[C@H](Cc1ccc(F)cc1)C1CC1 | 0.367 |
| O=C1[C@H](CF)CC[C@H]1Oc1ccccc1 | 0.656 |
| CO[C@H]1CC[C@@H](c2ccc(F)cc2)C1=O | 0.732 |
| COc1ccc([C@H]2CC[C@@H](F)C2=O)cc1 | 0.755 |
| O=CC[C@H](C[C@H]1CO1)c1ccc(F)cc1 | 1.642 |
| CC#CCOCOCc1ccc(F)cc1 | 2.651 |
| C#CCCOCOCc1ccc(F)cc1 | 2.712 |

C11H15NO (±0.01 eV):

| isomer | ΔH relative to the lowest isomer listed (eV) |
| --- | --- |
| C=C[C@H](N)C[C@H](C=C)c1ccco1 | 0.000 |
| C=C[C@H](N)C[C@@H](C=C)c1ccco1 | 0.009 |